Enthalpies of isomers (computed, gas phase, 298.15 K):

C7H9NO6S (±0.03 eV)

isomer	relative enthalpy (eV)
CC(=O)O[C@H]1C(=O)NC(=O)[C@@H]1S(C)(=O)=O	0.481
CS(=O)(=O)[C@H]1C(=O)NC(=O)[C@H]1CC(=O)O	0.000

C10H10O3S (±0.03 eV)

isomer	relative enthalpy (eV)
CS(=O)(=O)C=C=COc1ccccc1	1.955
O=C(/C=C/[C@H](O)[C@H]1CO1)c1cccs1	1.436
O=C(S)/C=C/[C@H](O)Oc1ccccc1	0.136
OC(O)(Cc1ccco1)c1cccs1	0.000

C12H14N2O2 (±0.011 eV)

isomer	relative enthalpy (eV)
CCO[C@]12CC[C@@]1(/N=C\c1cccnc1)O2	0.292
CCO[C@]12CC[C@@]1(/N=C/c1cccnc1)O2	0.000

C6H12O2 (±0.016 eV)

isomer	relative enthalpy (eV)
CC[C@H]1O[C@@H]1COC	1.661
CCO[C@H]1C[C@H]1CO	1.468
CO[C@H]1O[C@@H]1C(C)C	1.375
COC[C@H]1CCCO1	0.957
CC(=O)C[C@H](C)CO	0.000